# Vibrations (calculated, gas phase, harmonic)

## NCCNc1ccccc1, C8H12N2

Vibrational wavenumbers, cm⁻¹: 57, 72, 137, 188, 240, 265, 286, 413, 416, 472, 516, 600, 626, 676, 703, 763, 816, 832, 860, 888, 933, 953, 974, 990, 1012, 1020, 1049, 1098, 1111, 1167, 1171, 1197, 1200, 1271, 1306, 1334, 1350, 1363, 1391, 1429, 1472, 1511, 1520, 1529, 1546, 1636, 1658, 1660, 2952, 3012, 3063, 3091, 3169, 3180, 3190, 3203, 3210, 3510, 3563, 3599
Zero-point energy: 505 kJ/mol
Entropy at 298.15 K (vibrations below 60 cm^-1 counted as 60): 401.0 J/(mol K)
Rotational constants (GHz): 3.820, 0.649, 0.575

## NCNc1cccc(Br)c1, C7H9BrN2

Vibrational wavenumbers, cm⁻¹: 46, 100, 163, 176, 217, 239, 312, 345, 408, 443, 491, 521, 589, 617, 683, 697, 779, 819, 861, 872, 881, 936, 982, 1006, 1081, 1097, 1110, 1120, 1189, 1224, 1270, 1336, 1339, 1400, 1408, 1438, 1508, 1519, 1534, 1624, 1647, 1672, 3080, 3129, 3188, 3189, 3206, 3224, 3509, 3595, 3600
Zero-point energy: 403 kJ/mol
Entropy at 298.15 K (vibrations below 60 cm^-1 counted as 60): 411.8 J/(mol K)
Rotational constants (GHz): 2.421, 0.401, 0.360

## NCNc1cccc(C(=O)O)c1, C8H10N2O2

Vibrational wavenumbers, cm⁻¹: 45, 55, 100, 156, 168, 221, 238, 322, 354, 408, 430, 477, 501, 536, 556, 614, 626, 640, 700, 740, 767, 818, 838, 894, 902, 918, 940, 991, 1011, 1087, 1109, 1116, 1121, 1187, 1207, 1226, 1282, 1341, 1351, 1388, 1400, 1412, 1452, 1508, 1527, 1547, 1636, 1662, 1672, 1795, 3080, 3128, 3186, 3188, 3203, 3231, 3507, 3593, 3601, 3779
Zero-point energy: 469 kJ/mol
Entropy at 298.15 K (vibrations below 60 cm^-1 counted as 60): 434.4 J/(mol K)
Rotational constants (GHz): 2.146, 0.489, 0.420

## NCNc1cccc(C=O)c1, C8H10N2O

Vibrational wavenumbers, cm⁻¹: 48, 94, 121, 166, 202, 231, 254, 333, 397, 445, 446, 494, 519, 587, 614, 656, 700, 760, 791, 844, 896, 899, 924, 961, 988, 1010, 1019, 1090, 1110, 1112, 1177, 1199, 1226, 1287, 1342, 1353, 1400, 1409, 1414, 1457, 1508, 1526, 1546, 1637, 1657, 1672, 1754, 2933, 3080, 3129, 3179, 3181, 3192, 3206, 3508, 3594, 3601
Zero-point energy: 454 kJ/mol
Entropy at 298.15 K (vibrations below 60 cm^-1 counted as 60): 415.6 J/(mol K)
Rotational constants (GHz): 2.221, 0.634, 0.527

## NCNc1cccc(F)c1, C7H9FN2

Vibrational wavenumbers, cm⁻¹: 61, 92, 203, 226, 240, 293, 388, 446, 457, 489, 524, 532, 600, 629, 697, 739, 778, 843, 855, 870, 906, 979, 993, 1017, 1071, 1100, 1110, 1170, 1199, 1228, 1298, 1318, 1357, 1400, 1405, 1475, 1509, 1518, 1550, 1645, 1667, 1672, 3079, 3128, 3177, 3200, 3215, 3228, 3510, 3596, 3604
Zero-point energy: 408 kJ/mol
Entropy at 298.15 K (vibrations below 60 cm^-1 counted as 60): 390.7 J/(mol K)
Rotational constants (GHz): 2.221, 0.918, 0.699

## NCNc1cccc(N)c1, C7H11N3

Vibrational wavenumbers, cm⁻¹: 60, 94, 206, 222, 227, 282, 294, 384, 427, 451, 494, 535, 538, 597, 617, 663, 699, 746, 775, 844, 850, 862, 908, 973, 994, 1010, 1080, 1100, 1106, 1138, 1183, 1223, 1237, 1315, 1353, 1362, 1401, 1405, 1481, 1509, 1528, 1552, 1647, 1660, 1670, 1673, 3078, 3125, 3174, 3180, 3183, 3200, 3503, 3565, 3587, 3599, 3667
Zero-point energy: 474 kJ/mol
Entropy at 298.15 K (vibrations below 60 cm^-1 counted as 60): 399.0 J/(mol K)
Rotational constants (GHz): 2.227, 0.936, 0.712